## Computed enthalpies of isomers (gas phase, 298.15 K)

### C8H12O5 (±1 kJ/mol)

isomer: relative enthalpy (kJ/mol)
COC(=O)[C@H]1CO[C@H](C(=O)OC)C1: 4
COC(=O)[C@H]1CO[C@@H](C(=O)OC)C1: 0

### C13H13N3 (±3 kJ/mol)

NC/C(=C\c1cnccn1)c1ccccc1: 3
Cc1cccc2c(C(C)(C)C#N)nncc12: 0

### C9H14O2 (±0.9 kJ/mol)

CO/C=C(\CC(C)=O)C1CC1: 0
CO/C=C(/CC(C)=O)C1CC1: 8